Tautomeric equilibria (computed, isolated molecules, 298.15 K, ±0.5 kcal/mol):

| tautomer A | tautomer B | ΔH (A to B) (kcal/mol) | ΔG (A to B) (kcal/mol) | B at equilibrium (%) |
| --- | --- | --- | --- | --- |
| CC(=O)COC(=O)c1cccc(C(C)(C)C)c1 | C=C(O)COC(=O)c1cccc(C(C)(C)C)c1 | 9.3 | 10.1 | <1 |
| CC(=O)COC(=O)c1cccc(C(C)(C)C)c1 | CC(O)=COC(=O)c1cccc(C(C)(C)C)c1 | 8.8 | 8.6 | <1 |
| O=CCCC1CCC1 | OC=CCC1CCC1 | 8.6 | 8.6 | <1 |
| C=C(C)CC(=N)CC(=O)O | CC(C)=CC(=N)CC(=O)O | -2.1 | -2.1 | 97 |
| C=C(C)CC(=N)CC(=O)O | C=C(C)C=C(N)C=C(O)O | 18.8 | 19.4 | <1 |
| C=C(C)CC(=N)CC(=O)O | C=C(C)C=C(N)CC(=O)O | 0.0 | 0.3 | 37 |
| C=C(C)CC(=N)CC(=O)O | C=C(C)CC(N)=CC(=O)O | -8.5 | -8.2 | >99 |
| O=C(O)CNC(=O)c1cccc(C(F)(F)F)c1 | O=C(O)CN=C(O)c1cccc(C(F)(F)F)c1 | 12.6 | 13.5 | <1 |
| O=C(O)CNC(=O)c1cccc(C(F)(F)F)c1 | OC(O)=CN=C(O)c1cccc(C(F)(F)F)c1 | 30.5 | 30.6 | <1 |
| O=C(O)CNC(=O)c1cccc(C(F)(F)F)c1 | O=C(NC=C(O)O)c1cccc(C(F)(F)F)c1 | 20.1 | 21.1 | <1 |
| C=CN1CC(N)CC1=O | C=CN1CC(N)C=C1O | 26.0 | 25.5 | <1 |
| CC(=O)OCN=CCC=O | C=C(O)OCN=CCC=O | 24.5 | 25.4 | <1 |
| CC(=O)OCN=CCC=O | CC(=O)OCNC=CC=O | -9.5 | -8.9 | >99 |
| CC(=O)OCN=CCC=O | C=C(O)OCNC=CC=O | 19.7 | 20.9 | <1 |
| CC(=O)OCN=CCC=O | C=C(O)OCN=CC=CO | 28.2 | 29.7 | <1 |